Computed deprotonation enthalpies (isolated molecules, 298.15 K, ±0.5 kcal/mol):

C#Cc1nc(P(C)CCCO)n[nH]1:

ion formed: atom | deprotonation enthalpy (kcal/mol)
- C#Cc1nc(P(C)CCCO)n[n-]1: N | 326.0
- [C-]#Cc1nc(P(C)CCCO)n[nH]1: C | 353.3
- C#Cc1nc(P(C)CCC[O-])n[nH]1: O | 376.0

CON=C(C(C)N)n1ncnc1C(=O)OC:

- CON=C(C(C)[NH-])n1ncnc1C(=O)OC: N | 383.2

C#CCC#CCN:

- [C-]#CCC#CCN: C | 375.9
- C#CCC#CC[NH-]: N | 391.7

CC(=O)CC(Br)CCCO:

- [CH2-]C(=O)CC(Br)CCCO: C | 347.0
- CC(=O)CC(Br)CCC[O-]: O | 357.2